Bond lengths and angles of O=C1[C@H](c2ccncc2)CC[C@H]1c1ccco1 (computed, isolated molecules, atoms numbered as in the SMILES, hydrogens last)

| bond | length (Å) |
| --- | --- |
| O1=C2 | 1.201 |
| C2-C3 | 1.536 |
| C3-C4 | 1.501 |
| C4:C5 | 1.391 |
| C5:C6 | 1.391 |
| C6:N7 | 1.333 |
| N7:C8 | 1.337 |
| C8:C9 | 1.387 |
| C3-C10 | 1.528 |
| C10-C11 | 1.530 |
| C11-C12 | 1.532 |
| C12-C13 | 1.479 |
| C13:C14 | 1.356 |
| C14:C15 | 1.433 |
| C15:C16 | 1.353 |
| C16:O17 | 1.362 |
| C12-C2 | 1.538 |
| O17:C13 | 1.364 |
| C9:C4 | 1.395 |

| angle | value (degrees) |
| --- | --- |
| O1-C2-C3 | 126.4 |
| O1-C2-C12 | 125.2 |
| C3-C2-C12 | 108.4 |
| C2-C3-C4 | 114.3 |
| C2-C3-C10 | 103.3 |
| C4-C3-C10 | 118.4 |
| C3-C4-C5 | 122.4 |
| C3-C4-C9 | 120.5 |
| C5-C4-C9 | 117.1 |
| C4-C5-C6 | 119.3 |
| C5-C6-N7 | 124.0 |
| C6-N7-C8 | 116.4 |
| N7-C8-C9 | 124.1 |
| C8-C9-C4 | 119.2 |